## Computed effects of one substituent (isolated molecules, 298.15 K, ±2 kJ/mol)

### Bond dissociation enthalpy

substituent,molecule,product,bond dissociation enthalpy (kJ/mol)
phenyl,FC(F)(F)c1cnc(-c2ccccc2)cn1,FC(F)(F)c1cnc(-c2ccccc2)[c]n1 + [H],444
H,FC(F)(F)c1cnccn1,FC(F)(F)c1cnc[c]n1 + [H],454
methoxy,COc1cnc(C(F)(F)F)cn1,COc1[c]nc(C(F)(F)F)cn1 + [H],454
hydroxy,Oc1cnc(C(F)(F)F)cn1,Oc1[c]nc(C(F)(F)F)cn1 + [H],456
ethynyl,C#Cc1cnc(C(F)(F)F)cn1,C#Cc1[c]nc(C(F)(F)F)cn1 + [H],456

substituent,molecule,product,bond dissociation enthalpy (kJ/mol)
cyclobutyl,C=CCC(O)CC1CCC1,C=CCC([O])CC1CCC1 + [H],444
tert-butyl,C=CCC(O)CC(C)(C)C,C=CCC([O])CC(C)(C)C + [H],446
dihydroxyboryl,C=CCC(O)CB(O)O,C=CCC([O])CB(O)O + [H],446
formyl,C=CCC(O)CC=O,C=CCC([O])CC=O + [H],452
nitro,C=CCC(O)C[N+](=O)[O-],C=CCC([O])C[N+](=O)[O-] + [H],453

### Deprotonation enthalpy

substituent,molecule,product,deprotonation enthalpy (kJ/mol)
cyano,CSc1nc2ccc(C#N)cc2[nH]1,CSc1nc2ccc(C#N)cc2[n-]1,1361
acetoxy,CSc1nc2ccc(OC(C)=O)cc2[nH]1,CSc1nc2ccc(OC(C)=O)cc2[n-]1,1389
mercapto,CSc1nc2ccc(S)cc2[nH]1,CSc1nc2ccc(S)cc2[n-]1,1391
vinyl,C=Cc1ccc2nc(SC)[nH]c2c1,C=Cc1ccc2nc(SC)[n-]c2c1,1399
methyl,CSc1nc2ccc(C)cc2[nH]1,CSc1nc2ccc(C)cc2[n-]1,1414